Calculated length of the C-C bond by substituent (gas phase):

substituent: molecule | length of the C-C bond (Å)
hydroxymethyl: NCC(=O)Nc1cccc(CO)c1 | 1.525
vinyl: C=Cc1cccc(NC(=O)CN)c1 | 1.525
aminomethyl: NCC(=O)Nc1cccc(CN)c1 | 1.524
carbamoyl: NCC(=O)Nc1cccc(C(N)=O)c1 | 1.524
ethynyl: C#Cc1cccc(NC(=O)CN)c1 | 1.525
acetamido: CC(=O)Nc1cccc(NC(=O)CN)c1 | 1.525
dimethylamino: CN(C)c1cccc(NC(=O)CN)c1 | 1.526
formyl: NCC(=O)Nc1cccc(C=O)c1 | 1.525
cyano: N#Cc1cccc(NC(=O)CN)c1 | 1.525
phenyl: NCC(=O)Nc1cccc(-c2ccccc2)c1 | 1.525
methyl: Cc1cccc(NC(=O)CN)c1 | 1.525
acetoxy: CC(=O)Oc1cccc(NC(=O)CN)c1 | 1.525
methoxy: COc1cccc(NC(=O)CN)c1 | 1.525
methylsulfonyl: CS(=O)(=O)c1cccc(NC(=O)CN)c1 | 1.525
fluoro: NCC(=O)Nc1cccc(F)c1 | 1.525
cyclopropyl: NCC(=O)Nc1cccc(C2CC2)c1 | 1.525
bromo: NCC(=O)Nc1cccc(Br)c1 | 1.525
benzyl: NCC(=O)Nc1cccc(Cc2ccccc2)c1 | 1.525
acetyl: CC(=O)c1cccc(NC(=O)CN)c1 | 1.525
amino: NCC(=O)Nc1cccc(N)c1 | 1.525
chloro: NCC(=O)Nc1cccc(Cl)c1 | 1.524
carboxy: NCC(=O)Nc1cccc(C(=O)O)c1 | 1.525
nitro: NCC(=O)Nc1cccc([N+](=O)[O-])c1 | 1.525
methylthio: CSc1cccc(NC(=O)CN)c1 | 1.525
hydroxy: NCC(=O)Nc1cccc(O)c1 | 1.525
H: NCC(=O)Nc1ccccc1 | 1.525
trifluoromethyl: NCC(=O)Nc1cccc(C(F)(F)F)c1 | 1.524
methoxycarbonyl: COC(=O)c1cccc(NC(=O)CN)c1 | 1.525
tert-butyl: CC(C)(C)c1cccc(NC(=O)CN)c1 | 1.525
isopropyl: CC(C)c1cccc(NC(=O)CN)c1 | 1.525
mercapto: NCC(=O)Nc1cccc(S)c1 | 1.525
ethyl: CCc1cccc(NC(=O)CN)c1 | 1.525